# Computed proton affinities (isolated molecules, 298.15 K, ±0.02 eV)

## C=CCC(C)C(=O)OC

ion formed: atom | proton affinity (eV)
- C=CCC(C)C(=[OH+])OC: O | 8.886
- C=CCC(C)C(=O)[OH+]C: O | 8.213

## NC(=O)c1cccc(C(=O)CBr)c1

- NC(=[OH+])c1cccc(C(=O)CBr)c1: O | 9.106
- NC(=O)c1cccc(C(=[OH+])CBr)c1: O | 8.801

## CSc1c[nH]c2cc(S(C)(=O)=O)ccc12

- CSc1c[nH]c2cc(S(C)(=O)=[OH+])ccc12: O | 8.828
- C[SH+]c1c[nH]c2cc(S(C)(=O)=O)ccc12: S | 8.733

## CS(=O)(=O)c1cccc(C=CCC(F)(F)F)c1

- CS(=O)(=[OH+])c1cccc(C=CCC(F)(F)F)c1: O | 8.549

## C=CC(CCl)OC=CB(O)O

- C=CC(CCl)OC=CB(O)[OH2+]: O | 8.744
- C=CC(CCl)[OH+]C=CB(O)O: O | 8.652

## COc1cc(N)ccc1Cl

- COc1cc([NH3+])ccc1Cl: N | 9.056
- C[OH+]c1cc(N)ccc1Cl: O | 8.348

## C#Cc1ccc(OC)nc1

- C#Cc1ccc(OC)[nH+]c1: N | 9.568
- C#Cc1ccc([OH+]C)nc1: O | 7.988

## CCCSCC#N

- CCCSCC#[NH+]: N | 8.227
- CCC[SH+]CC#N: S | 8.206

## CC=CN(C)CC1CCC1

- CC=C[NH+](C)CC1CCC1: N | 9.925